Calculated positions (Å) and forces (eV/Å, ±0.009), distorted molecules. Atoms in the order of the SMILES, hydrogens last

C=CCOC(=O)/C=C/C(F)(F)F

Energy above the relaxed shape: 0.337 eV

19
positions, forces
C -2.567 -1.149 -2.856 2.933 1.204 -0.732
C -1.554 -1.330 -1.982 -1.958 -0.151 0.627
C -0.224 -0.736 -2.127 1.578 -0.898 -0.657
O 0.097 0.239 -1.121 -0.253 0.039 0.189
C 0.456 -0.238 0.065 0.598 -2.851 0.543
O 0.568 -1.455 0.331 -0.394 2.856 -0.585
C 0.774 0.856 1.011 -0.431 -0.074 -0.656
C 1.168 0.559 2.230 0.164 2.593 0.286
C 1.506 1.642 3.230 0.600 -0.992 1.140
F 0.792 1.479 4.378 -0.053 0.305 -0.923
F 2.792 1.562 3.643 -0.213 -0.201 -0.469
F 1.345 2.865 2.771 -0.465 0.232 -0.091
H -2.358 -0.565 -3.786 -0.411 -0.546 0.863
H -3.508 -1.556 -2.714 -1.557 -0.720 0.212
H -1.753 -1.880 -1.048 0.231 0.206 -0.553
H 0.553 -1.549 -2.111 -0.598 0.831 0.129
H -0.126 -0.192 -3.059 -0.077 0.057 -0.102
H 0.641 1.863 0.667 0.020 0.255 -0.090
H 1.267 -0.421 2.515 0.288 -2.146 0.871

Bond to hydrogen, length, relaxed length, force on H away from its neighbour:
C1–H13 1.118 1.082 -1.080
C1–H14 1.035 1.080 1.728
C2–H15 1.102 1.082 -0.613
C3–H16 1.125 1.088 -1.012
C3–H17 1.084 1.086 0.109
C7–H18 1.072 1.079 0.266
C8–H19 1.025 1.082 2.321

CS(=O)(=O)C=C(C1CC1)C1CC1

Energy above the relaxed shape: 0.552 eV

26
positions, forces
C 1.855 -2.053 1.720 -0.010 0.007 0.019
S 0.492 -2.511 0.692 -0.028 -0.001 -0.030
O 1.020 -2.786 -0.615 -0.003 0.001 0.024
O -0.261 -3.517 1.383 0.015 0.006 -0.004
C -0.517 -1.078 0.667 0.008 0.036 -0.006
C -0.267 0.061 -0.002 0.032 -0.051 0.032
C -1.245 1.180 0.038 -0.013 -0.084 -0.093
C -2.414 1.151 -0.921 -0.334 -3.216 -1.963
C -2.644 1.025 0.556 -0.040 -0.086 -0.073
C 0.954 0.273 -0.811 -0.026 0.039 -0.011
C 0.985 1.321 -1.898 0.014 -0.019 0.013
C 1.753 1.551 -0.637 -0.004 0.010 -0.009
H 2.504 -2.925 1.766 0.012 -0.010 -0.002
H 2.373 -1.212 1.268 0.008 0.004 -0.003
H 1.483 -1.801 2.709 -0.002 -0.001 -0.008
H -1.389 -1.197 1.292 -0.006 -0.007 0.006
H -0.805 2.158 0.181 0.007 0.006 -0.023
H -2.544 0.075 -1.631 0.423 3.485 2.259
H -2.690 2.070 -1.414 -0.041 -0.093 -0.135
H -2.958 0.064 0.930 0.007 -0.012 0.018
H -3.067 1.871 1.076 -0.021 0.011 -0.010
H 1.530 -0.615 -1.012 0.004 -0.017 -0.001
H 0.091 1.902 -2.056 0.004 -0.009 0.001
H 1.535 1.067 -2.791 -0.008 0.007 0.007
H 1.377 2.289 0.056 0.003 -0.005 0.000
H 2.827 1.456 -0.661 0.000 0.001 -0.002

Bond to hydrogen, length, relaxed length, force on H away from its neighbour:
C1–H13 1.088 1.088 0.015
C1–H14 1.086 1.086 0.008
C1–H15 1.086 1.086 -0.007
C5–H16 1.079 1.079 0.009
C7–H17 1.082 1.082 0.005
C8–H18 1.296 1.080 -4.174
C8–H19 1.079 1.079 -0.007
C9–H20 1.078 1.078 0.015
C9–H21 1.079 1.079 0.012
C10–H22 1.077 1.077 0.016
C11–H23 1.078 1.078 -0.008
C11–H24 1.079 1.079 -0.012
C12–H25 1.080 1.080 -0.004
C12–H26 1.078 1.078 0.000

O/N=C(\Cl)Cc1ccc(Cl)cc1

Energy above the relaxed shape: 7.289 eV

19
positions, forces
O -1.778 3.311 -1.313 -2.463 15.506 -1.034
N -1.746 2.171 -1.312 1.177 -19.889 -1.118
C -0.627 1.309 -1.540 -4.219 11.427 1.415
Cl 0.792 2.246 -1.513 1.589 -0.253 -0.296
C -0.733 -0.030 -1.539 9.477 -3.934 -0.823
C 0.107 -0.662 -0.402 -2.626 0.890 3.373
C -0.649 -0.555 0.879 -0.936 0.270 -5.651
C -0.095 -1.047 1.940 1.434 -3.346 10.024
C 1.222 -1.576 2.070 -1.812 2.318 -3.969
Cl 1.953 -2.041 3.534 -0.042 -0.040 -0.349
C 1.903 -1.390 0.780 5.771 -5.364 15.453
C 1.489 -1.103 -0.300 -8.721 5.082 -10.966
H -2.821 3.637 -1.523 3.772 -1.016 1.031
H -1.630 -0.347 -1.583 -6.184 -2.372 -0.329
H -0.059 -0.380 -2.390 -1.446 0.205 -0.001
H -1.723 -0.279 1.004 1.078 0.150 -0.885
H -0.710 -1.149 3.095 1.464 0.607 -3.620
H 2.913 -1.651 0.927 1.472 -0.124 -0.293
H 2.124 -0.847 -1.069 1.214 -0.118 -1.959

Bond to hydrogen, length, relaxed length, force on H away from its neighbour:
O1–H13 1.113 0.961 -4.028
C5–H14 0.952 1.090 6.629
C5–H15 1.141 1.090 -0.917
C7–H16 1.116 1.082 -1.100
C8–H17 1.312 1.079 -3.919
C11–H18 1.053 1.080 1.401
C12–H19 1.030 1.082 2.183

CO/C(CF)=N\COC(C)=O

Energy above the relaxed shape: 6.407 eV

21
positions, forces
C 0.429 -3.276 0.944 -8.886 5.580 0.926
O 0.768 -1.891 0.947 -0.190 2.570 -1.627
C -0.199 -0.768 0.988 1.339 -5.856 5.279
C -1.281 -1.071 2.022 3.320 -2.378 1.071
F -0.974 -1.766 3.329 0.797 1.503 -1.825
N 0.099 0.387 0.763 0.914 2.677 -4.348
C 1.092 0.574 -0.332 0.483 2.810 0.761
O 0.980 1.939 -0.927 -0.310 -0.946 0.419
C -0.102 1.963 -1.938 7.908 16.019 7.111
C -0.383 3.527 -2.301 8.325 -3.168 9.750
O -0.487 1.004 -2.156 -8.331 -15.427 -5.867
H 0.136 -3.488 1.944 -0.523 -0.840 0.552
H 1.130 -3.781 0.628 7.530 -4.623 -2.704
H -0.382 -3.437 0.142 0.655 0.008 1.556
H -1.718 -0.210 2.291 -2.103 2.694 0.735
H -1.760 -1.875 1.649 -2.891 -1.772 -1.573
H 1.307 -0.161 -1.077 -1.441 -0.800 -0.669
H 2.038 0.546 0.129 1.241 0.763 0.980
H 0.696 3.761 -2.350 -0.275 0.348 -0.727
H -0.702 3.378 -3.119 -5.610 -0.003 -10.722
H -0.574 4.049 -1.422 -1.950 0.843 0.921

Bond to hydrogen, length, relaxed length, force on H away from its neighbour:
C1–H12 1.063 1.086 0.831
C1–H13 0.920 1.085 9.205
C1–H14 1.152 1.089 -1.546
C4–H15 1.002 1.085 3.428
C4–H16 1.007 1.090 3.371
C7–H17 1.068 1.087 0.727
C7–H18 1.053 1.088 1.524
C10–H19 1.105 1.088 -0.163
C10–H20 0.891 1.084 11.859
C10–H21 1.040 1.088 1.560

C#CC[C@@H]1CC[C@H]1OC(C)=O

Energy above the relaxed shape: 0.441 eV

23
positions, forces
C 2.921 -1.993 -0.396 -0.647 0.436 0.642
C 2.185 -1.481 0.416 0.325 0.130 -0.126
C 1.279 -0.838 1.364 -2.427 -3.954 -0.081
C -0.178 -0.775 0.796 -0.235 0.271 1.291
C -0.876 -2.042 0.267 1.405 -0.617 -1.389
C -1.561 -1.170 -0.800 0.874 -0.252 -1.745
C -0.464 -0.112 -0.554 -1.704 -0.057 1.228
O -0.993 1.220 -0.516 0.510 0.113 0.063
C -0.072 2.184 -0.261 -1.866 0.580 -1.242
C -0.699 3.557 -0.378 0.858 -0.729 0.332
O 1.078 1.974 -0.073 1.522 -0.457 0.527
H 3.570 -2.407 -1.106 0.371 -0.286 -0.385
H 1.547 0.099 1.619 1.240 3.029 0.708
H 1.209 -1.465 2.308 0.264 0.662 -0.982
H -0.883 -0.314 1.553 0.925 -0.268 -0.644
H -1.538 -2.604 0.877 -0.327 -0.404 0.822
H -0.114 -2.740 -0.201 -0.904 0.754 0.509
H -2.545 -0.833 -0.520 -0.220 0.197 0.172
H -1.573 -1.554 -1.857 -0.201 0.250 1.083
H 0.347 -0.195 -1.219 1.010 0.069 -0.883
H -1.448 3.637 0.373 -0.538 0.312 0.704
H 0.089 4.282 -0.262 0.013 0.284 0.150
H -1.188 3.683 -1.316 -0.247 -0.062 -0.754

Bond to hydrogen, length, relaxed length, force on H away from its neighbour:
C1–H12 1.047 1.061 0.604
C3–H13 1.007 1.089 3.326
C3–H14 1.135 1.092 -1.198
C4–H15 1.133 1.092 -1.115
C5–H16 1.061 1.087 0.890
C5–H17 1.134 1.088 -1.281
C6–H18 1.077 1.089 0.307
C6–H19 1.125 1.086 -1.101
C7–H20 1.052 1.089 1.331
C10–H21 1.064 1.089 0.899
C10–H22 1.077 1.084 0.217
C10–H23 1.065 1.087 0.770

COC(=O)C1=CCC[C@@H]1C=O

Energy above the relaxed shape: 1.468 eV

21
positions, forces
C -3.699 0.094 0.030 0.616 -2.741 3.168
O -2.377 0.464 0.289 2.873 1.325 0.117
C -1.353 -0.452 -0.029 -2.508 4.280 2.435
O -1.713 -1.494 -0.351 -0.480 -5.621 -2.238
C 0.001 -0.039 0.252 -0.806 0.354 -1.195
C 0.368 1.184 0.507 1.255 4.839 1.824
C 1.931 1.376 0.617 -1.901 -2.473 -1.082
C 2.397 -0.110 0.526 -4.878 0.136 3.318
C 1.141 -0.876 -0.107 2.483 -1.402 1.735
C 1.312 -1.067 -1.585 -3.621 -1.979 1.372
O 2.222 -0.738 -2.234 2.974 1.303 -1.800
H -3.958 -0.812 0.685 0.302 0.925 -0.976
H -4.287 0.865 0.432 -0.841 1.211 -0.257
H -3.812 -0.203 -0.952 -0.661 -0.166 -2.094
H -0.287 2.116 0.664 0.762 -1.910 -0.270
H 2.237 1.854 -0.281 0.365 0.855 -0.662
H 2.308 1.874 1.476 -0.040 0.548 0.666
H 2.532 -0.488 1.573 -0.098 0.191 -0.911
H 3.230 -0.258 0.018 3.660 -0.609 -2.404
H 0.992 -1.888 0.368 0.376 0.656 -0.702
H 0.463 -1.647 -2.029 0.166 0.281 -0.043

Bond to hydrogen, length, relaxed length, force on H away from its neighbour:
C1–H12 1.148 1.087 -1.356
C1–H13 1.050 1.084 1.262
C1–H14 1.032 1.087 2.112
C6–H15 1.150 1.079 -2.019
C7–H16 1.062 1.093 1.049
C7–H17 1.062 1.089 0.781
C8–H18 1.121 1.088 -0.927
C8–H19 0.987 1.086 4.418
C9–H20 1.128 1.093 -0.934
C10–H21 1.120 1.102 -0.254

NC[SiH2]OCO

Energy above the relaxed shape: 6.005 eV

15
positions, forces
N -1.019 0.835 -1.062 -0.301 -2.035 -0.164
C 0.237 -0.039 -1.604 -12.282 -5.671 14.810
Si 1.312 -0.064 -0.227 2.390 0.216 5.047
O 1.119 -0.927 1.227 -1.246 0.909 -3.609
C -0.256 -0.574 1.750 13.580 2.300 12.112
O -1.231 -0.953 1.245 -11.993 -1.976 -9.013
H -0.827 1.764 -0.812 1.190 1.261 0.564
H -1.870 0.966 -1.610 0.611 -0.858 -0.648
H 0.594 0.388 -2.210 8.757 10.144 -15.367
H -0.236 -0.893 -1.878 -0.816 -2.670 -0.944
H 1.593 1.314 0.388 -0.543 -0.327 -0.930
H 2.503 -0.484 -0.814 1.739 -0.682 -0.676
H -0.025 0.495 2.230 -1.244 -1.350 -1.623
H 0.024 -1.300 2.782 -1.542 1.959 -2.009
H -1.603 -0.360 0.390 1.700 -1.219 2.454

Bond to hydrogen, length, relaxed length, force on H away from its neighbour:
N1–H7 0.981 1.013 1.571
N1–H8 1.021 1.011 -0.272
C2–H9 0.823 1.096 20.382
C2–H10 1.014 1.092 2.885
Si3–H11 1.535 1.485 -0.766
Si3–H12 1.393 1.470 1.978
C5–H13 1.194 1.097 -2.101
C5–H14 1.292 1.086 -3.039
O6–H15 1.105 0.976 -3.125

COC(=O)CC(=O)OC(=O)Cc1cccs1

Energy above the relaxed shape: 0.634 eV

26
positions, forces
C -0.189 0.259 3.091 1.845 -2.279 2.676
O 1.098 0.507 2.586 1.348 0.139 -1.591
C 1.468 -0.289 1.537 0.171 0.879 1.689
O 0.814 -1.210 1.178 -1.055 -1.130 -0.680
C 2.814 0.070 0.999 0.051 1.171 0.785
C 3.182 -0.549 -0.287 2.884 -2.298 -1.767
O 4.318 -1.008 -0.509 -3.103 1.457 0.664
O 2.222 -0.760 -1.255 0.038 0.581 0.398
C 1.052 0.038 -1.283 1.052 -4.882 -1.612
O 1.014 1.103 -0.877 -0.187 4.761 1.831
C -0.019 -0.751 -1.952 -0.662 -0.245 -0.329
C -1.359 -0.108 -1.817 -1.204 -0.189 0.967
C -2.312 -0.393 -0.825 0.755 1.714 -2.541
C -3.477 0.429 -0.976 0.048 -0.865 1.117
C -3.412 1.304 -1.998 1.740 -0.656 -0.674
S -1.905 1.132 -2.878 -0.612 -0.053 0.661
H -0.282 0.922 3.918 -0.422 0.728 0.306
H -0.194 -0.771 3.527 -0.206 0.667 -0.430
H -0.913 0.317 2.378 -1.976 0.460 -1.927
H 2.822 1.161 0.891 0.191 -0.182 0.048
H 3.580 -0.210 1.730 -0.153 0.104 -0.166
H -0.071 -1.736 -1.481 0.251 0.098 -0.145
H 0.253 -0.881 -3.007 0.058 -0.093 0.247
H -2.137 -1.122 -0.097 0.051 -0.913 1.004
H -4.322 0.331 -0.302 0.048 0.168 -0.193
H -4.110 1.999 -2.339 -0.952 0.857 -0.339

Bond to hydrogen, length, relaxed length, force on H away from its neighbour:
C1–H17 1.064 1.083 0.728
C1–H18 1.118 1.087 -0.781
C1–H19 1.018 1.087 2.782
C5–H20 1.096 1.087 -0.184
C5–H21 1.095 1.088 -0.244
C11–H22 1.093 1.088 -0.163
C11–H23 1.097 1.091 -0.212
C13–H24 1.045 1.080 1.345
C14–H25 1.085 1.080 -0.172
C15–H26 1.042 1.078 1.320